Reaction enthalpies from bond strengths (calculated, gas phase, 298.15 K, bond dissociation enthalpies in kJ/mol, from a machine-learned potential, ±2 kJ/mol)

C1=C(c2ccccc2)C(c2ccco2)CC1 + C → Cc1ccco1 + C1=C(c2ccccc2)CCC1: ΔH 18.9 kJ/mol
  broken: C-C in C1=C(c2ccccc2)C(c2ccco2)CC1 411.2, C-H in C 438.0
  formed: C-C in Cc1ccco1 472.5, C-H in C1=C(c2ccccc2)CCC1 357.8

C1=CC(C2CCC2)CC1 + N → NC1=CCCC1C1CCC1 + [H][H]: ΔH 44.0 kJ/mol
  broken: C-H in C1=CC(C2CCC2)CC1 475.7, N-H in N 448.6
  formed: C-N in NC1=CCCC1C1CCC1 444.9, H-H in [H][H] 435.4

C1=CC(C2CO2)CC1 + Cl → ClC1C=CC(C2CO2)C1 + [H][H]: ΔH 54.8 kJ/mol
  broken: C-H in C1=CC(C2CO2)CC1 353.7, Cl-H in Cl 431.1
  formed: C-Cl in ClC1C=CC(C2CO2)C1 294.6, H-H in [H][H] 435.4

C1=CC(Oc2ccccc2)CC1 + O → OC1C=CC(Oc2ccccc2)C1 + [H][H]: ΔH 79.0 kJ/mol
  broken: C-H in C1=CC(Oc2ccccc2)CC1 356.5, O-H in O 496.4
  formed: C-O in OC1C=CC(Oc2ccccc2)C1 338.5, H-H in [H][H] 435.4

C1=CC(c2cccs2)CC1 + Cl → Clc1cccs1 + C1=CCCC1: ΔH 56.6 kJ/mol
  broken: C-C in C1=CC(c2cccs2)CC1 387.1, Cl-H in Cl 431.1
  formed: C-Cl in Clc1cccs1 409.4, C-H in C1=CCCC1 352.2

C1=CCCC1 + F → FC1C=CCC1 + [H][H]: ΔH 70.3 kJ/mol
  broken: C-H in C1=CCCC1 352.2, F-H in F 570.3
  formed: C-F in FC1C=CCC1 416.8, H-H in [H][H] 435.4